Calculated bond strengths (gas phase, 298.15 K, ±2 kJ/mol)

**CCc1cccc(S(C)=O)c1**

| bond | radicals formed | bond dissociation enthalpy (kJ/mol) |
| --- | --- | --- |
| C-S | CCc1cccc([S]=O)c1 + methyl radical, [CH3] | 214 |
| C-S | CCc1c[c]ccc1 + C[S]=O | 276 |
| C-C | methyl radical, [CH3] + [CH2]c1cccc(S(C)=O)c1 | 326 |
| C-H | C[CH]c1cccc(S(C)=O)c1 + hydrogen atom, [H] | 365 |
| C-H | [CH2]Cc1cccc(S(C)=O)c1 + hydrogen atom, [H] | 427 |
| C-H | [CH2]S(=O)c1cccc(CC)c1 + hydrogen atom, [H] | 428 |
| C-C | ethyl radical, [CH2]C + CS(=O)c1c[c]ccc1 | 429 |
| C-H | CCc1c[c]cc(S(C)=O)c1 + hydrogen atom, [H] | 471 |
| C-H | CCc1[c]c(S(C)=O)ccc1 + hydrogen atom, [H] | 472 |
| C-H | CCc1[c]ccc(S(C)=O)c1 + hydrogen atom, [H] | 473 |
| C-H | CCc1cc[c]c(S(C)=O)c1 + hydrogen atom, [H] | 473 |

**N=CC(F)F**

| bond | radicals formed | bond dissociation enthalpy (kJ/mol) |
| --- | --- | --- |
| C-C | [CH]=N + F[CH]F | 373 |
| N-H | [N]=CC(F)F + hydrogen atom, [H] | 380 |
| C-H | N=C[C](F)F + hydrogen atom, [H] | 384 |
| C-H | N=[C]C(F)F + hydrogen atom, [H] | 408 |
| C-F | N=C[CH]F + fluorine atom, [F] | 444 |

**COc1cc(O)cc(-c2ccccc2)n1**

| bond | radicals formed | bond dissociation enthalpy (kJ/mol) |
| --- | --- | --- |
| C-O | methyl radical, [CH3] + [O]c1cc(O)cc(-c2ccccc2)n1 | 309 |
| O-H | COc1cc([O])cc(-c2ccccc2)n1 + hydrogen atom, [H] | 400 |
| C-H | [CH2]Oc1cc(O)cc(-c2ccccc2)n1 + hydrogen atom, [H] | 412 |
| C-O | methoxy radical, C[O] + Oc1c[c]nc(-c2ccccc2)c1 | 437 |
| C-H | COc1cc(O)cc(-c2c[c]ccc2)n1 + hydrogen atom, [H] | 471 |
| C-H | COc1cc(O)cc(-c2cc[c]cc2)n1 + hydrogen atom, [H] | 472 |
| C-O | COc1c[c]cc(-c2ccccc2)n1 + hydroxyl radical, [OH] | 473 |
| C-H | COc1cc(O)cc(-c2[c]cccc2)n1 + hydrogen atom, [H] | 476 |
| C-H | COc1cc(O)[c]c(-c2ccccc2)n1 + hydrogen atom, [H] | 477 |
| C-C | COc1cc(O)c[c]n1 + phenyl radical, [c]1ccccc1 | 482 |
| C-H | COc1[c]c(O)cc(-c2ccccc2)n1 + hydrogen atom, [H] | 485 |

**[C-]#[N+]C[Si](C)(C)C**

| bond | radicals formed | bond dissociation enthalpy (kJ/mol) |
| --- | --- | --- |
| C-Si | [C-]#[N+][CH2] + C[Si](C)C | 360 |
| C-H | [C-]#[N+][CH][Si](C)(C)C + hydrogen atom, [H] | 385 |
| C-Si | [C-]#[N+]C[Si](C)C + methyl radical, [CH3] | 391 |
| C-H | [C-]#[N+]C[Si]([CH2])(C)C + hydrogen atom, [H] | 425 |

**CC(=O)NCOC(=O)c1cccc(N(C)C)c1**

| bond | radicals formed | bond dissociation enthalpy (kJ/mol) |
| --- | --- | --- |
| C-N | C[N]c1cccc(C(=O)OCNC(C)=O)c1 + methyl radical, [CH3] | 296 |
| C-O | [CH2]NC(C)=O + CN(C)c1cccc(C([O])=O)c1 | 361 |
| C-C | methyl radical, [CH3] + CN(C)c1cccc(C(=O)OCN[C]=O)c1 | 373 |
| C-H | [CH2]N(C)c1cccc(C(=O)OCNC(C)=O)c1 + hydrogen atom, [H] | 377 |
| C-N | CC(=O)NCOC(=O)c1c[c]ccc1 + C[N]C | 399 |
| C-H | [CH2]C(=O)NCOC(=O)c1cccc(N(C)C)c1 + hydrogen atom, [H] | 411 |
| C-N | acetyl radical, C[C]=O + CN(C)c1cccc(C(=O)OC[NH])c1 | 414 |
| C-N | CC([NH])=O + [CH2]OC(=O)c1cccc(N(C)C)c1 | 414 |
| C-H | CC(=O)N[CH]OC(=O)c1cccc(N(C)C)c1 + hydrogen atom, [H] | 415 |
| C-O | CC(=O)NC[O] + CN(C)c1cccc([C]=O)c1 | 424 |
| C-C | CC(=O)NCO[C]=O + CN(C)c1c[c]ccc1 | 455 |
| N-H | CC(=O)[N]COC(=O)c1cccc(N(C)C)c1 + hydrogen atom, [H] | 463 |
| C-H | CC(=O)NCOC(=O)c1cc[c]c(N(C)C)c1 + hydrogen atom, [H] | 466 |
| C-H | CC(=O)NCOC(=O)c1[c]c(N(C)C)ccc1 + hydrogen atom, [H] | 470 |
| C-H | CC(=O)NCOC(=O)c1c[c]cc(N(C)C)c1 + hydrogen atom, [H] | 471 |
| C-H | CC(=O)NCOC(=O)c1[c]ccc(N(C)C)c1 + hydrogen atom, [H] | 481 |

**O=S(=O)(NCS)c1cccc(CO)c1**

| bond | radicals formed | bond dissociation enthalpy (kJ/mol) |
| --- | --- | --- |
| C-S | [CH2]NS(=O)(=O)c1cccc(CO)c1 + sulfanyl radical, [SH] | 291 |
| N-S | O=[S](=O)c1cccc(CO)c1 + [NH]CS | 304 |
| C-O | [CH2]c1cccc(S(=O)(=O)NCS)c1 + hydroxyl radical, [OH] | 340 |
| C-N | [NH]S(=O)(=O)c1cccc(CO)c1 + [CH2]S | 345 |
| C-H | O=S(=O)(NCS)c1cccc([CH]O)c1 + hydrogen atom, [H] | 350 |
| C-S | O=[S](=O)NCS + OCc1c[c]ccc1 | 357 |
| S-H | O=S(=O)(NC[S])c1cccc(CO)c1 + hydrogen atom, [H] | 367 |
| C-H | O=S(=O)(N[CH]S)c1cccc(CO)c1 + hydrogen atom, [H] | 384 |
| C-C | O=S(=O)(NCS)c1c[c]ccc1 + [CH2]O | 414 |
| N-H | O=S(=O)([N]CS)c1cccc(CO)c1 + hydrogen atom, [H] | 429 |
| O-H | [O]Cc1cccc(S(=O)(=O)NCS)c1 + hydrogen atom, [H] | 441 |
| C-H | O=S(=O)(NCS)c1cc[c]c(CO)c1 + hydrogen atom, [H] | 473 |
| C-H | O=S(=O)(NCS)c1c[c]cc(CO)c1 + hydrogen atom, [H] | 474 |
| C-H | O=S(=O)(NCS)c1[c]c(CO)ccc1 + hydrogen atom, [H] | 480 |
| C-H | O=S(=O)(NCS)c1[c]ccc(CO)c1 + hydrogen atom, [H] | 480 |

**O=C(O)CPC1CCC1**

| bond | radicals formed | bond dissociation enthalpy (kJ/mol) |
| --- | --- | --- |
| C-P | [CH2]C(=O)O + [PH]C1CCC1 | 290 |
| C-P | O=C(O)C[PH] + [CH]1CCC1 | 309 |
| P-H | O=C(O)C[P]C1CCC1 + hydrogen atom, [H] | 338 |
| C-C | O=[C]O + [CH2]PC1CCC1 | 372 |
| C-H | O=C(O)[CH]PC1CCC1 + hydrogen atom, [H] | 378 |
| C-H | O=C(O)CP[C]1CCC1 + hydrogen atom, [H] | 397 |
| C-H | O=C(O)CPC1[CH]CC1 + hydrogen atom, [H] | 415 |
| C-H | O=C(O)CPC1C[CH]C1 + hydrogen atom, [H] | 419 |
| C-O | O=[C]CPC1CCC1 + hydroxyl radical, [OH] | 453 |
| O-H | [O]C(=O)CPC1CCC1 + hydrogen atom, [H] | 455 |

**Fc1ccc(CSCc2cccs2)cc1**

| bond | radicals formed | bond dissociation enthalpy (kJ/mol) |
| --- | --- | --- |
| C-S | Fc1ccc(C[S])cc1 + [CH2]c1cccs1 | 261 |
| C-S | [CH2]c1ccc(F)cc1 + [S]Cc1cccs1 | 275 |
| C-H | Fc1ccc(CS[CH]c2cccs2)cc1 + hydrogen atom, [H] | 353 |
| C-H | Fc1ccc([CH]SCc2cccs2)cc1 + hydrogen atom, [H] | 366 |
| C-C | Fc1cc[c]cc1 + [CH2]SCc1cccs1 | 413 |
| C-C | [CH2]SCc1ccc(F)cc1 + [c]1cccs1 | 430 |
| C-H | Fc1c[c]c(CSCc2cccs2)cc1 + hydrogen atom, [H] | 474 |
| C-H | Fc1[c]cc(CSCc2cccs2)cc1 + hydrogen atom, [H] | 481 |
| C-H | Fc1ccc(CSCc2c[c]cs2)cc1 + hydrogen atom, [H] | 482 |
| C-H | Fc1ccc(CSCc2[c]ccs2)cc1 + hydrogen atom, [H] | 484 |
| C-H | Fc1ccc(CSCc2cc[c]s2)cc1 + hydrogen atom, [H] | 492 |
| C-F | fluorine atom, [F] + [c]1ccc(CSCc2cccs2)cc1 | 530 |